Distorted molecules: computed positions (Å), relaxed positions (Å), forces (meV/Å, ±9) and work on the way back, half of force times distance (meV); atoms in the order of the SMILES, hydrogens last

## Nc1ccc([C@@H]2CC[C@H]2[C@@H]2CO2)cc1

atom  x (Å)   y (Å)   z (Å)   x0 (Å)  y0 (Å)  z0 (Å)  Fx (meV/Å)  Fy (meV/Å)  Fz (meV/Å)  work (meV)
N1    -2.016  -1.632  3.856   -2.016  -1.632  3.856   26          24          -12         0
C2    -1.575  -1.195  2.602   -1.575  -1.195  2.602   -2          2           3           0
C3    -0.646  -1.943  1.875   -0.646  -1.943  1.875   -18         10          16          0
C4    -0.165  -1.480  0.660   -0.165  -1.480  0.660   5           1           9           0
C5    -0.582  -0.259  0.126   -0.582  -0.259  0.126   -213        -2          -65         0
C6    -0.058  0.246   -1.181  -0.058  0.246   -1.181  725         -863        397         0
C7    -0.132  -0.636  -2.453  -0.132  -0.636  -2.453  63          181         34          0
C8    1.218   -0.035  -2.897  1.218   -0.035  -2.897  466         -771        774         0
C9    1.532   0.244   -1.358  1.471   0.342   -1.420  -4476       7244        -4514       631
C10   2.171   1.628   -1.120  2.171   1.628   -1.120  265         -1080       387         0
C11   1.686   2.552   -0.097  1.686   2.552   -0.097  128         38          44          0
O12   1.477   2.825   -1.488  1.477   2.825   -1.488  -142        -512        -114        0
C13   -1.508  0.479   0.861   -1.508  0.479   0.861   7           -29         35          0
C14   -1.999  0.027   2.081   -1.999  0.027   2.081   -14         4           8           0
H15   -2.913  -1.264  4.124   -2.913  -1.264  4.124   -22         6           7           0
H16   -1.987  -2.630  3.974   -1.987  -2.630  3.974   -1          -23         1           0
H17   -0.300  -2.890  2.270   -0.300  -2.890  2.270   3           -4          -3          0
H18   0.552   -2.086  0.120   0.552   -2.086  0.120   2           -11         -5          0
H19   -0.493  1.222   -1.404  -0.493  1.222   -1.404  385         65          23          0
H20   -0.995  -0.507  -3.101  -0.995  -0.507  -3.101  -9          15          -14         0
H21   -0.030  -1.690  -2.196  -0.030  -1.690  -2.196  2           -18         3           0
H22   1.935   -0.689  -3.388  1.935   -0.689  -3.388  -109        -58         -197        0
H23   1.072   0.864   -3.495  1.072   0.864   -3.495  157         123         340         0
H24   1.980   -0.474  -0.901  1.980   -0.474  -0.901  2794        -4497       2840        0
H25   3.229   1.658   -1.364  3.229   1.658   -1.364  9           135         4           0
H26   2.380   3.218   0.398   2.380   3.218   0.398   -24         29          2           0
H27   0.791   2.295   0.456   0.791   2.295   0.456   -5          -7          -3          0
H28   -1.854  1.429   0.474   -1.854  1.429   0.474   -8          7           -3          0
H29   -2.714  0.625   2.631   -2.714  0.625   2.631   8           -8          1           0

Sum of the work: 631 meV. Energy above the relaxed shape: 578 meV

## [N-]=[N+]=Nc1ncccc1C1CC1

atom  x (Å)   y (Å)   z (Å)   x0 (Å)  y0 (Å)  z0 (Å)  Fx (meV/Å)  Fy (meV/Å)  Fz (meV/Å)  work (meV)
N1    0.953   4.363   0.747   1.030   4.236   0.676   70          -1163       407         62
N2    0.798   3.238   0.743   0.797   3.134   0.731   -882        -2036       -937        112
N3    0.624   1.920   0.799   0.613   1.920   0.922   10539       13382       14473       832
C4    0.055   1.349   0.005   -0.087  1.277   -0.126  -11588      -12713      -17066      2398
N5    -0.571  1.925   -1.152  -0.469  1.997   -1.170  785         2263        -913        130
C6    -1.177  1.392   -2.221  -1.132  1.365   -2.145  1462        -881        5100        239
C7    -1.434  -0.067  -2.012  -1.432  0.016   -2.102  -10577      14574       -24632      1703
C8    -1.088  -0.711  -1.190  -1.021  -0.718  -0.990  11479       -11100      23043       2728
C9    -0.105  -0.064  -0.006  -0.323  -0.099  0.035   -3848       73          -620        405
C10   0.102   -0.843  1.276   0.163   -0.801  1.247   -503        6246        -2538       153
C11   1.519   -1.096  1.252   1.575   -1.328  1.279   3000        -3746       -1458       499
C12   0.363   -2.189  1.219   0.414   -2.281  1.242   1167        -2702       616         161
H13   -1.553  2.164   -2.901  -1.427  1.977   -2.988  -37         -1069       -179        105
H14   -2.099  -0.525  -2.948  -1.974  -0.451  -2.911  1404        972         2342        167
H15   -1.270  -1.661  -0.837  -1.250  -1.772  -0.918  -634        -2071       -245        119
H16   -0.035  -0.309  2.199   -0.185  -0.377  2.179   -1273       -51         225         95
H17   2.082   -1.239  0.280   2.155   -1.220  0.375   -790        943         1267        40
H18   2.151   -1.027  2.124   2.130   -1.222  2.199   -182        -129        155         20
H19   0.146   -2.647  2.129   0.176   -2.829  2.140   33          -1109       1287        108
H20   0.131   -2.822  0.377   0.250   -2.825  0.325   375         319         -327        30

Sum of the work: 10107 meV. Energy above the relaxed shape: 8840 meV

## C/N=C/Cc1ccc(C(F)(F)F)cc1

atom  x (Å)   y (Å)   z (Å)   x0 (Å)  y0 (Å)  z0 (Å)  Fx (meV/Å)  Fy (meV/Å)  Fz (meV/Å)  work (meV)
C1    -2.587  -3.339  0.294   -2.671  -3.371  0.272   -5683       -4230       -4778       359
N2    -2.291  -2.190  0.864   -2.246  -2.198  1.013   2501        6986        2984        251
C3    -2.034  -0.950  0.322   -2.162  -1.110  0.371   -6654       -18255      -5832       1743
C4    -1.715  0.020   0.998   -1.711  0.158   1.034   -368        14220       8627        1136
C5    -0.463  0.446   0.529   -0.381  0.613   0.486   4014        9047        -2956       984
C6    0.738   -0.064  0.855   0.748   -0.191  0.657   1146        -5045       -719        397
C7    1.984   0.096   0.303   1.980   0.202   0.157   -1050       7853        -4749       765
C8    2.102   1.400   -0.679  2.094   1.411   -0.524  3255        -3526       3909        271
C9    3.457   1.973   -1.143  3.415   1.807   -1.111  -2223       -9565       890         855
F10   4.397   1.364   -0.381  4.441   1.390   -0.362  777         1161        460         37
F11   3.601   1.280   -2.321  3.590   1.279   -2.332  752         1550        -1138       1
F12   3.578   3.182   -1.200  3.529   3.133   -1.244  966         4768        -729        -124
C13   1.083   2.199   -0.847  0.981   2.219   -0.705  -5102       4611        840         366
C14   -0.170  2.046   -0.265  -0.251  1.816   -0.200  6501        -12240      2979        1241
H15   -2.918  -3.306  -0.805  -2.860  -3.165  -0.787  732         550         397         64
H16   -3.749  -3.826  0.602   -3.578  -3.764  0.726   3384        1212        226         341
H17   -1.877  -4.153  0.240   -1.905  -4.139  0.356   388         5           1012        53
H18   -2.218  -1.024  -0.705  -2.386  -1.053  -0.702  170         913         -1970       -30
H19   -1.740  -0.084  2.070   -1.639  -0.031  2.104   238         -732        439         0
H20   -2.478  1.023   0.933   -2.456  0.940   0.871   1545        -2483       -346        131
H21   0.703   -1.145  1.097   0.655   -1.130  1.188   -442        461         1296        73
H22   2.875   -0.393  0.243   2.851   -0.422  0.299   1732        -1972       856         32
H23   1.068   3.299   -1.158  1.076   3.159   -1.229  1156        -1635       -447        135
H24   -0.851  2.634   -0.399  -1.117  2.450   -0.338  -7737       6345        -1249       407

Sum of the work: 9485 meV. Energy above the relaxed shape: 9881 meV

## NC(=O)/C=C/[C@@H](C=O)c1ccc(Cl)cc1

atom  x (Å)   y (Å)   z (Å)   x0 (Å)  y0 (Å)  z0 (Å)  Fx (meV/Å)  Fy (meV/Å)  Fz (meV/Å)  work (meV)
N1    -0.509  -0.629  3.906   -0.496  -0.638  3.910   692         39          793         6
C2    0.624   -0.263  3.253   0.638   -0.264  3.253   1361        395         1377        9
O3    1.699   -0.114  3.838   1.704   -0.129  3.822   -762        -222        -320        2
C4    0.459   0.011   1.838   0.449   -0.016  1.796   -131        -11         -2350       50
C5    1.504   0.297   1.020   1.499   0.287   1.035   -1149       -391        1066        13
C6    1.446   0.578   -0.453  1.443   0.599   -0.431  1016        1253        549         18
C7    2.562   -0.161  -1.208  2.506   -0.164  -1.207  -2197       1494        -749        59
O8    3.256   -0.971  -0.720  3.232   -0.999  -0.731  1750        -1740       1032        -2
C9    0.127   0.364   -1.067  0.101   0.370   -1.083  -2262       700         -1402       43
C10   -0.742  1.450   -1.423  -0.727  1.439   -1.415  573         -2165       233         17
C11   -1.981  1.228   -2.001  -1.970  1.226   -2.003  1192        -557        593         7
C12   -2.368  -0.071  -2.238  -2.379  -0.074  -2.263  -743        -729        -571        12
Cl13  -3.904  -0.337  -2.979  -3.920  -0.350  -2.998  -346        -27         -106        4
C14   -1.586  -1.175  -1.959  -1.570  -1.157  -1.944  577         295         581         12
C15   -0.344  -0.911  -1.366  -0.333  -0.928  -1.354  192         -629        83          7
H16   -0.434  -0.885  4.884   -0.412  -0.903  4.874   -23         86          -470        1
H17   -1.314  -0.873  3.397   -1.332  -0.874  3.412   -819        -247        -364        5
H18   -0.552  -0.113  1.424   -0.550  -0.087  1.382   430         208         95          1
H19   2.457   0.319   1.510   2.473   0.330   1.508   533         117         12          5
H20   1.696   1.669   -0.593  1.702   1.658   -0.563  -108        -789        141         6
H21   2.600   0.086   -2.277  2.562   0.098   -2.278  134         127         -239        -2
H22   -0.436  2.425   -1.230  -0.404  2.451   -1.208  512         1566        309         32
H23   -2.619  2.024   -2.243  -2.612  2.055   -2.259  -687        869         -295        13
H24   -1.934  -2.198  -2.132  -1.905  -2.161  -2.159  173         553         -37         13
H25   0.287   -1.750  -1.116  0.298   -1.770  -1.098  91          -196        38          3

Sum of the work: 334 meV. Energy above the relaxed shape: 330 meV